Calculated positions (Å) and forces (eV/Å, ±0.009), distorted molecules. Atoms in the order of the SMILES, hydrogens last

## CC[C@H](CC=O)N(C)C

Energy above the relaxed shape: 0.357 eV

atom x y z Fx Fy Fz
C1 2.062 1.651 -0.603 -0.061 0.111 0.086
C2 1.733 0.423 0.229 -2.152 4.810 2.622
C3 0.234 0.237 0.473 -0.051 0.124 0.076
C4 0.020 -0.992 1.378 0.016 -0.016 -0.006
C5 -1.376 -1.140 1.905 0.002 -0.012 -0.015
O6 -2.034 -2.151 1.836 0.005 0.008 0.004
N7 -0.503 0.229 -0.788 -0.023 -0.018 -0.007
C8 -0.345 -0.984 -1.571 -0.004 0.018 0.031
C9 -1.906 0.571 -0.653 0.016 -0.006 -0.012
H10 1.673 2.554 -0.130 0.017 -0.004 -0.030
H11 1.616 1.581 -1.592 -0.001 -0.011 -0.013
H12 3.139 1.768 -0.711 0.018 0.001 -0.010
H13 2.090 -0.366 -0.190 2.288 -5.090 -2.752
H14 2.221 0.493 1.204 -0.054 0.089 0.022
H15 -0.119 1.121 1.015 -0.020 -0.011 -0.003
H16 0.313 -1.916 0.881 -0.005 0.000 0.008
H17 0.665 -0.865 2.254 -0.006 0.001 -0.001
H18 -1.789 -0.240 2.400 -0.008 0.002 0.007
H19 -0.756 -0.815 -2.565 -0.004 0.001 -0.011
H20 -0.859 -1.852 -1.136 0.005 0.001 0.001
H21 0.709 -1.228 -1.683 0.031 -0.006 -0.003
H22 -2.324 0.746 -1.644 -0.001 -0.002 -0.002
H23 -2.512 -0.211 -0.175 -0.003 0.006 -0.001
H24 -2.006 1.491 -0.079 -0.002 0.005 0.007

## O=C(CF)C(=O)Cc1ccc(Cl)cc1

Energy above the relaxed shape: 8.845 eV

atom x y z Fx Fy Fz
O1 -2.450 -0.399 -0.803 -1.751 -0.901 -3.324
C2 -2.200 0.766 -0.878 3.776 -0.518 7.651
C3 -2.108 1.942 -1.781 -5.357 -3.320 -1.227
F4 -2.754 1.190 -2.916 0.678 2.205 0.413
C5 -1.425 1.021 0.642 -1.757 11.450 -8.276
O6 -1.180 2.535 0.500 -0.216 -7.480 2.353
C7 -1.019 -0.027 1.404 5.776 1.059 0.967
C8 0.551 -0.506 0.994 -17.771 -9.701 -4.478
C9 0.374 -1.715 0.111 0.366 -0.491 1.835
C10 1.581 -2.252 -0.340 -1.939 -1.304 -0.610
C11 2.787 -1.512 -0.108 -1.920 2.334 2.573
Cl12 4.208 -2.197 -0.615 1.749 -0.562 -0.641
C13 2.779 -0.302 0.713 -0.272 -1.945 -1.596
C14 1.444 0.207 1.224 17.408 9.889 2.327
H15 -2.724 2.781 -1.427 0.192 -0.468 -0.448
H16 -1.179 2.201 -2.071 3.000 0.719 -0.758
H17 -0.823 0.428 2.293 0.596 1.043 3.172
H18 -1.702 -0.715 1.583 -2.858 -3.629 -0.002
H19 -0.694 -2.320 0.083 3.087 1.930 -0.084
H20 1.485 -3.310 -0.848 0.900 2.411 0.809
H21 3.774 0.201 0.905 -1.521 -0.534 -0.198
H22 1.758 1.253 1.679 -2.166 -2.185 -0.457